# Bonds broken and formed (computed, gas phase, 298.15 K, bond dissociation enthalpies in kJ/mol, ±2 kJ/mol)

Fc1ccc(C2C=C2)cc1 + CCl → CC1=CC1c1ccc(F)cc1 + Cl
Broken: C-H in Fc1ccc(C2C=C2)cc1 433, C-Cl in CCl 350
Formed: C-C in CC1=CC1c1ccc(F)cc1 418, H-Cl in Cl 431
ΔH = 783 - 849 = -66 kJ/mol